Acidities, computed (gas phase, 298.15 K, ±0.5 kcal/mol)

**CC(=O)CC1COOO1**

ion formed: atom, deprotonation enthalpy (kcal/mol)
CC(=O)[CH-]C1COOO1: C, 352.3
[CH2-]C(=O)CC1COOO1: C, 355.4

**CC(=O)NC1COOO1**

CC(=O)[N-]C1COOO1: N, 344.6
[CH2-]C(=O)NC1COOO1: C, 365.3